# Tautomers (computed, gas phase, 298.15 K, ±1.7 kJ/mol)

| tautomer A | tautomer B | ΔH (A to B) (kJ/mol) | ΔG (A to B) (kJ/mol) | B at equilibrium (%) |
| --- | --- | --- | --- | --- |
| CC1C(=O)C=CN=C1N | Cc1c(O)ccnc1N | -61.1 | -55.3 | >99 |
| CC1=C(N)N=CCC1=O | Cc1c(O)ccnc1N | -62.6 | -58.2 | >99 |
| CC1C(=N)NC=CC1=O | Cc1c(O)ccnc1N | -60.5 | -59.7 | >99 |
| CC1=C(O)CC=NC1=N | Cc1c(O)ccnc1N | -103.6 | -100.0 | >99 |
| Cc1cn[nH]n1 | Cc1c[nH]nn1 | 14.5 | 14.8 | <1 |
| Cc1cnn[nH]1 | Cc1c[nH]nn1 | -1.0 | -1.4 | 64 |
| C=C1C=C(O)CN1 | Cc1cc(O)c[nH]1 | -61.2 | -66.7 | >99 |
| C=C1CC(O)=CN1 | Cc1cc(O)c[nH]1 | -85.8 | -90.2 | >99 |
| C=C1CC(=O)CN1 | Cc1cc(O)c[nH]1 | -32.8 | -36.4 | >99 |
| Cc1cc(=S)[nH]n1CN | Cc1cc(S)nn1CN | -44.5 | -49.4 | >99 |
| Cc1ccc(=NN)[nH]c1 | Cc1ccc(NN)nc1 | -38.7 | -37.8 | >99 |
| Cc1ccc(=NO)[nH]c1 | Cc1ccc(NO)nc1 | -15.5 | -17.5 | >99 |
| C=C1CC=C(O)C(=O)C1 | Cc1ccc(O)c(O)c1 | -79.1 | -82.7 | >99 |
| CC1=CCC(=O)C(=O)C1 | Cc1ccc(O)c(O)c1 | -88.4 | -86.3 | >99 |
| CC1C=CC(=O)C(=O)C1 | Cc1ccc(O)c(O)c1 | -81.7 | -82.5 | >99 |
| CC1=CC(O)C(=O)C=C1 | Cc1ccc(O)c(O)c1 | -89.3 | -91.1 | >99 |
| C=C1C=CNC(=NN)N1 | Cc1ccnc(NN)n1 | -81.8 | -82.0 | >99 |
| Cc1ccnc(=NN)[nH]1 | Cc1ccnc(NN)n1 | -63.4 | -63.6 | >99 |
| C=C1C=CN=C(NN)N1 | Cc1ccnc(NN)n1 | -81.3 | -85.3 | >99 |